# Computed proton affinities of O=C(C=CC1CO1)CF (isolated molecules, 298.15 K, machine-learned potential, ±2 kJ/mol)

ion formed: atom, proton affinity (kJ/mol)
- [OH+]=C(C=CC1CO1)CF: O, 839